## Computed geometry and vibrations (isolated molecules, Å, at the energy minimum)

### C[C@@]1([N+](=O)[O-])C[C@@H](O)[C@@](Cl)(C(F)(F)F)C1, C7H9ClF3NO3

Vibrational wavenumbers, cm⁻¹: 38, 44, 56, 111, 121, 193, 218, 221, 251, 286, 288, 314, 325, 338, 363, 377, 408, 433, 468, 525, 536, 564, 603, 703, 734, 750, 785, 815, 873, 875, 926, 969, 988, 1013, 1040, 1070, 1132, 1149, 1189, 1201, 1217, 1228, 1248, 1264, 1283, 1324, 1345, 1352, 1377, 1388, 1417, 1422, 1480, 1489, 1502, 1509, 1605, 3048, 3083, 3091, 3107, 3136, 3142, 3166, 3168, 3838
Zero-point energy: 4.682 eV
Entropy at 298.15 K (vibrations below 60 cm^-1 counted as 60): 495.4 J/(mol K)
Rotational constants (GHz): 0.915, 0.420, 0.375

24
C[C@@]1([N+](=O)[O-])C[C@@H](O)[C@@](Cl)(C(F)(F)F)C1
H 0.651 2.618 -0.898
C -0.544 1.064 -0.908
H -1.177 -0.027 2.926
H 0.466 -0.699 2.876
C -1.423 0.404 0.144
F 1.282 1.000 -3.183
C 0.823 -0.615 0.134
O 0.084 2.161 -0.273
H -2.211 -0.178 -0.321
F 2.442 -0.645 -2.405
H 1.214 -1.626 0.099
C 1.667 0.378 -2.065
Cl -0.403 -1.290 -2.198
H -1.094 1.374 -1.797
H 0.164 0.965 2.332
H 1.566 0.038 0.589
C -0.481 -0.516 0.943
F 2.432 1.243 -1.383
O -0.359 -2.848 1.246
N -1.112 -1.900 1.094
C -0.241 -0.044 2.370
O -2.329 -1.960 1.140
C 0.466 -0.059 -1.237
H -1.882 1.162 0.774

### C[C@@]1([N+](=O)[O-])C[C@@H](O)[C@](Cl)(C(F)(F)F)C1, C7H9ClF3NO3

Vibrational wavenumbers, cm⁻¹: 40, 51, 70, 108, 137, 182, 212, 216, 249, 274, 291, 324, 348, 355, 367, 371, 397, 438, 484, 541, 554, 564, 601, 630, 692, 728, 762, 821, 844, 882, 954, 961, 990, 1030, 1068, 1118, 1128, 1155, 1208, 1210, 1216, 1230, 1250, 1274, 1312, 1323, 1341, 1365, 1386, 1398, 1426, 1442, 1475, 1485, 1497, 1501, 1606, 3056, 3071, 3085, 3104, 3139, 3141, 3148, 3150, 3791
Zero-point energy: 4.685 eV
Entropy at 298.15 K (vibrations below 60 cm^-1 counted as 60): 494.1 J/(mol K)
Rotational constants (GHz): 0.865, 0.406, 0.375

24
C[C@@]1([N+](=O)[O-])C[C@@H](O)[C@](Cl)(C(F)(F)F)C1
C -0.840 1.207 -2.228
H -2.103 -1.775 -1.176
C 0.247 1.060 0.054
O 2.636 -0.454 -0.119
C -0.341 -1.010 -1.021
O -1.256 -1.874 -1.623
C 0.631 -0.082 1.026
H 0.441 -0.670 3.092
H 0.554 -1.020 -1.643
O 2.778 -0.124 2.016
H -0.890 0.307 2.446
H 0.720 -2.208 0.461
H 0.659 1.066 2.852
H 1.116 1.362 -0.528
F 0.339 1.111 -2.850
F -1.086 2.506 -2.038
C -0.781 0.462 -0.900
F -1.771 0.729 -3.042
H -0.143 1.927 0.580
Cl -2.418 0.527 -0.174
N 2.148 -0.227 0.980
C 0.191 0.171 2.449
H -0.866 -1.626 0.970
C 0.036 -1.364 0.417

### C[C@@]1([N+](=O)[O-])C[C@H](O)[C@](Cl)(C(F)(F)F)C1, C7H9ClF3NO3

Vibrational wavenumbers, cm⁻¹: 52, 64, 72, 133, 153, 198, 214, 222, 259, 287, 300, 323, 339, 356, 374, 400, 417, 474, 503, 551, 553, 567, 592, 721, 728, 749, 759, 839, 864, 867, 897, 973, 982, 998, 1043, 1087, 1142, 1150, 1193, 1205, 1218, 1234, 1248, 1285, 1303, 1319, 1349, 1357, 1373, 1398, 1426, 1463, 1476, 1483, 1498, 1501, 1605, 3059, 3085, 3087, 3120, 3142, 3144, 3146, 3151, 3729
Zero-point energy: 4.699 eV
Entropy at 298.15 K (vibrations below 60 cm^-1 counted as 60): 486.8 J/(mol K)
Rotational constants (GHz): 0.904, 0.423, 0.367

24
C[C@@]1([N+](=O)[O-])C[C@H](O)[C@](Cl)(C(F)(F)F)C1
O -0.341 -0.194 -3.318
C -0.360 1.160 0.973
H 0.677 2.143 -0.336
O 0.435 2.249 0.593
O 0.577 1.360 -2.134
C -0.514 -0.364 -0.964
C -1.332 -1.587 -1.313
C 1.758 0.128 2.056
H -1.648 1.516 -0.736
H -0.894 1.455 1.872
C -1.299 0.679 -0.135
H -2.235 -1.312 -1.853
F 2.657 0.818 1.356
N -0.058 0.315 -2.254
C 0.484 -0.109 1.247
H 1.616 -0.172 -0.561
H 0.961 -1.753 -0.109
H -2.164 0.183 0.297
H -0.761 -2.284 -1.921
F 2.335 -1.031 2.389
Cl -0.539 -1.232 2.196
C 0.754 -0.686 -0.139
F 1.502 0.796 3.176
H -1.610 -2.076 -0.381

### C[C@@]1([N+](=O)[O-])CC[C@@H]1C(F)(F)F, C6H8F3NO2

Vibrational wavenumbers, cm⁻¹: 49, 73, 108, 134, 213, 235, 262, 273, 294, 321, 353, 410, 476, 527, 555, 601, 664, 738, 757, 795, 824, 903, 936, 951, 959, 982, 1028, 1082, 1145, 1196, 1207, 1210, 1225, 1235, 1269, 1283, 1300, 1306, 1394, 1417, 1422, 1488, 1496, 1508, 1510, 1609, 3049, 3097, 3100, 3116, 3132, 3144, 3155, 3170
Zero-point energy: 4.010 eV
Entropy at 298.15 K (vibrations below 60 cm^-1 counted as 60): 431.9 J/(mol K)
Rotational constants (GHz): 1.374, 0.878, 0.727

20
C[C@@]1([N+](=O)[O-])CC[C@@H]1C(F)(F)F
O 0.039 2.416 -1.215
H -0.282 -1.023 2.126
H -0.193 -1.823 -0.204
H -2.546 1.043 -0.184
F 1.606 -1.383 -1.913
C -0.499 0.393 -0.186
F 2.455 -1.879 -0.003
H 1.430 -0.603 1.958
C 0.335 -0.900 0.022
N -0.191 1.232 -1.394
C -1.987 0.109 -0.224
H 0.853 1.606 1.010
F 2.336 0.184 -0.623
C 0.445 -0.495 1.516
H -2.261 -0.493 0.641
H -0.740 1.423 1.776
O -0.244 0.671 -2.476
C 1.684 -0.988 -0.645
H -2.246 -0.432 -1.131
C 0.006 0.942 1.150